**Proton affinities of COC1(S)Cc2cc(C)[nH]c2C1 (computed, gas phase, 298.15 K, ±0.5 kcal/mol)**

ion formed: atom | proton affinity (kcal/mol)
- C[OH+]C1(S)Cc2cc(C)[nH]c2C1: O | 204.0